## Bond strengths (computed, gas phase, 298.15 K, some bonds left out, ±0.5 kcal/mol)

### NC(C(=O)OCc1ccccc1)c1ccccc1

bond: radicals formed; bond dissociation enthalpy (kcal/mol)
- C-N: [NH2] (amino radical) + O=C([CH]c1ccccc1)OCc1ccccc1; 71.5
- C-C: N[CH]c1ccccc1 + O=[C]OCc1ccccc1; 74.8
- C-H: N[C](C(=O)OCc1ccccc1)c1ccccc1 + [H] (hydrogen atom); 75.5
- C-O: NC(C([O])=O)c1ccccc1 + [CH2]c1ccccc1 (benzyl radical); 78.2
- C-C: N[CH]C(=O)OCc1ccccc1 + [c]1ccccc1 (phenyl radical); 83.9
- C-H: NC(C(=O)O[CH]c1ccccc1)c1ccccc1 + [H] (hydrogen atom); 87.7
- N-H: [NH]C(C(=O)OCc1ccccc1)c1ccccc1 + [H] (hydrogen atom); 101.3
- C-O: NC([C]=O)c1ccccc1 + [O]Cc1ccccc1; 101.5
- C-C: [CH2]OC(=O)C(N)c1ccccc1 + [c]1ccccc1 (phenyl radical); 103.5
- C-H: NC(C(=O)OCc1ccccc1)c1c[c]ccc1 + [H] (hydrogen atom); 112.6
- C-H: NC(C(=O)OCc1c[c]ccc1)c1ccccc1 + [H] (hydrogen atom); 112.7
- C-H: NC(C(=O)OCc1cc[c]cc1)c1ccccc1 + [H] (hydrogen atom); 112.7
- C-H: NC(C(=O)OCc1ccccc1)c1cc[c]cc1 + [H] (hydrogen atom); 112.9
- C-H: NC(C(=O)OCc1[c]cccc1)c1ccccc1 + [H] (hydrogen atom); 112.9
- C-H: NC(C(=O)OCc1ccccc1)c1[c]cccc1 + [H] (hydrogen atom); 113.0

### NC(C=O)C(=O)OCC1CC1

- C-C: N[CH]C(=O)OCC1CC1 + [CH]=O (formyl radical); 63.9
- C-C: N[CH]C=O + O=[C]OCC1CC1; 67.2
- C-H: N[C](C=O)C(=O)OCC1CC1 + [H] (hydrogen atom); 68.9
- C-N: [NH2] (amino radical) + O=C[CH]C(=O)OCC1CC1; 78.1
- C-H: NC([C]=O)C(=O)OCC1CC1 + [H] (hydrogen atom); 90.6
- C-H: NC(C=O)C(=O)O[CH]C1CC1 + [H] (hydrogen atom); 97.1
- C-C: [CH2]OC(=O)C(N)C=O + [CH]1CC1; 100.0
- C-O: NC([C]=O)C=O + [O]CC1CC1; 100.8
- N-H: [NH]C(C=O)C(=O)OCC1CC1 + [H] (hydrogen atom); 104.6
- C-H: NC(C=O)C(=O)OC[C]1CC1 + [H] (hydrogen atom); 107.5
- C-H: NC(C=O)C(=O)OCC1[CH]C1 + [H] (hydrogen atom); 109.1

### NC(C=O)C(=O)OCCc1ccccc1

- C-C: N[CH]C(=O)OCCc1ccccc1 + [CH]=O (formyl radical); 63.7
- C-C: N[CH]C=O + O=[C]OCCc1ccccc1; 67.7
- C-H: N[C](C=O)C(=O)OCCc1ccccc1 + [H] (hydrogen atom); 69.0
- C-N: [NH2] (amino radical) + O=C[CH]C(=O)OCCc1ccccc1; 78.3
- C-C: [CH2]OC(=O)C(N)C=O + [CH2]c1ccccc1 (benzyl radical); 79.2
- C-H: NC(C=O)C(=O)OC[CH]c1ccccc1 + [H] (hydrogen atom); 89.1
- C-H: NC([C]=O)C(=O)OCCc1ccccc1 + [H] (hydrogen atom); 91.0
- C-H: NC(C=O)C(=O)O[CH]Cc1ccccc1 + [H] (hydrogen atom); 101.2
- C-O: NC([C]=O)C=O + [O]CCc1ccccc1; 101.3
- N-H: [NH]C(C=O)C(=O)OCCc1ccccc1 + [H] (hydrogen atom); 103.7
- C-C: [CH2]COC(=O)C(N)C=O + [c]1ccccc1 (phenyl radical); 104.4
- C-H: NC(C=O)C(=O)OCCc1[c]cccc1 + [H] (hydrogen atom); 111.6
- C-H: NC(C=O)C(=O)OCCc1c[c]ccc1 + [H] (hydrogen atom); 113.0
- C-H: NC(C=O)C(=O)OCCc1cc[c]cc1 + [H] (hydrogen atom); 113.4

### NC(C=O)C(=O)OCF

- C-C: N[CH]C(=O)OCF + [CH]=O (formyl radical); 61.5
- C-C: N[CH]C=O + O=[C]OCF; 66.7
- C-H: N[C](C=O)C(=O)OCF + [H] (hydrogen atom); 69.0
- C-N: [NH2] (amino radical) + O=C[CH]C(=O)OCF; 77.9
- C-H: NC([C]=O)C(=O)OCF + [H] (hydrogen atom); 92.0
- C-O: NC([C]=O)C=O + [O]CF; 94.4
- C-H: NC(C=O)C(=O)O[CH]F + [H] (hydrogen atom); 102.2
- N-H: [NH]C(C=O)C(=O)OCF + [H] (hydrogen atom); 104.3
- C-F: [CH2]OC(=O)C(N)C=O + [F] (fluorine atom); 115.0

### NC(C=O)C(=O)OCO

- C-C: N[CH]C(=O)OCO + [CH]=O (formyl radical); 62.0
- C-C: N[CH]C=O + O=[C]OCO; 67.6
- C-H: N[C](C=O)C(=O)OCO + [H] (hydrogen atom); 68.2
- C-N: [NH2] (amino radical) + O=C[CH]C(=O)OCO; 81.0
- C-H: NC([C]=O)C(=O)OCO + [H] (hydrogen atom); 90.7
- C-H: NC(C=O)C(=O)O[CH]O + [H] (hydrogen atom); 98.6
- C-O: NC([C]=O)C=O + [O]CO; 99.1
- C-O: [CH2]OC(=O)C(N)C=O + [OH] (hydroxyl radical); 100.9
- N-H: [NH]C(C=O)C(=O)OCO + [H] (hydrogen atom); 104.2
- O-H: NC(C=O)C(=O)OC[O] + [H] (hydrogen atom); 107.4

### NC(C=O)C(=O)OCS

- C-C: N[CH]C(=O)OCS + [CH]=O (formyl radical); 62.4
- C-C: N[CH]C=O + O=[C]OCS; 67.7
- C-H: N[C](C=O)C(=O)OCS + [H] (hydrogen atom); 68.5
- C-S: [CH2]OC(=O)C(N)C=O + [SH] (sulfanyl radical); 75.0
- C-N: [NH2] (amino radical) + O=C[CH]C(=O)OCS; 80.1
- S-H: NC(C=O)C(=O)OC[S] + [H] (hydrogen atom); 88.0
- C-H: NC([C]=O)C(=O)OCS + [H] (hydrogen atom); 92.2
- C-H: NC(C=O)C(=O)O[CH]S + [H] (hydrogen atom); 98.9
- C-O: NC([C]=O)C=O + [O]CS; 99.7
- N-H: [NH]C(C=O)C(=O)OCS + [H] (hydrogen atom); 104.4